## Enthalpies of homolysis, computed (isolated molecules, 298.15 K, machine-learned potential, ±0.5 kcal/mol)

### N#CCOC=CC(F)F

{"bond": "C-H", "radicals_formed": "N#CCOC=[C]C(F)F + [H]", "enthalpy_of_homolysis_kcal_per_mol": 113.6}
{"bond": "C-C", "radicals_formed": "[C]#N + [CH2]OC=CC(F)F", "enthalpy_of_homolysis_kcal_per_mol": 112.9}
{"bond": "C-H", "radicals_formed": "N#CCO[C]=CC(F)F + [H]", "enthalpy_of_homolysis_kcal_per_mol": 111.0}
{"bond": "C-F", "radicals_formed": "N#CCOC=C[CH]F + [F]", "enthalpy_of_homolysis_kcal_per_mol": 106.1}
{"bond": "C-C", "radicals_formed": "[CH]=COCC#N + F[CH]F", "enthalpy_of_homolysis_kcal_per_mol": 105.3}
{"bond": "C-O", "radicals_formed": "N#CC[O] + [CH]=CC(F)F", "enthalpy_of_homolysis_kcal_per_mol": 101.6}
{"bond": "C-H", "radicals_formed": "N#CCOC=C[C](F)F + [H]", "enthalpy_of_homolysis_kcal_per_mol": 93.7}
{"bond": "C-H", "radicals_formed": "N#C[CH]OC=CC(F)F + [H]", "enthalpy_of_homolysis_kcal_per_mol": 90.3}
{"bond": "C-O", "radicals_formed": "[CH2]C#N + [O]C=CC(F)F", "enthalpy_of_homolysis_kcal_per_mol": 54.3}

### N#CCOC=CC1CO1

{"bond": "C-C", "radicals_formed": "[C]#N + [CH2]OC=CC1CO1", "enthalpy_of_homolysis_kcal_per_mol": 114.3}
{"bond": "C-H", "radicals_formed": "N#CCO[C]=CC1CO1 + [H]", "enthalpy_of_homolysis_kcal_per_mol": 111.3}
{"bond": "C-H", "radicals_formed": "N#CCOC=[C]C1CO1 + [H]", "enthalpy_of_homolysis_kcal_per_mol": 110.5}
{"bond": "C-C", "radicals_formed": "[CH]=COCC#N + [CH]1CO1", "enthalpy_of_homolysis_kcal_per_mol": 108.7}
{"bond": "C-H", "radicals_formed": "N#CCOC=CC1[CH]O1 + [H]", "enthalpy_of_homolysis_kcal_per_mol": 103.8}
{"bond": "C-O", "radicals_formed": "N#CC[O] + [CH]=CC1CO1", "enthalpy_of_homolysis_kcal_per_mol": 102.5}
{"bond": "C-H", "radicals_formed": "N#CCOC=C[C]1CO1 + [H]", "enthalpy_of_homolysis_kcal_per_mol": 95.5}
{"bond": "C-H", "radicals_formed": "N#C[CH]OC=CC1CO1 + [H]", "enthalpy_of_homolysis_kcal_per_mol": 89.8}
{"bond": "C-O", "radicals_formed": "[CH2]C#N + [O]C=CC1CO1", "enthalpy_of_homolysis_kcal_per_mol": 51.4}